Bond dissociation enthalpies of CN=C(C)N(C)C (computed, gas phase, 298.15 K, ±1.8 kJ/mol):

{"bond": "C-H", "radicals_formed": "[CH2]C(=NC)N(C)C + [H]", "bond_dissociation_enthalpy_kj_per_mol": 398}
{"bond": "C-H", "radicals_formed": "[CH2]N(C)C(C)=NC + [H]", "bond_dissociation_enthalpy_kj_per_mol": 376}
{"bond": "C-C", "radicals_formed": "CN=[C]N(C)C + [CH3]", "bond_dissociation_enthalpy_kj_per_mol": 365}
{"bond": "C-H", "radicals_formed": "[CH2]N=C(C)N(C)C + [H]", "bond_dissociation_enthalpy_kj_per_mol": 364}
{"bond": "C-N", "radicals_formed": "C[C]=NC + C[N]C", "bond_dissociation_enthalpy_kj_per_mol": 353}
{"bond": "C-N", "radicals_formed": "C[N]C(C)=NC + [CH3]", "bond_dissociation_enthalpy_kj_per_mol": 316}
{"bond": "C-N", "radicals_formed": "[CH3] + CC(=[N])N(C)C", "bond_dissociation_enthalpy_kj_per_mol": 315}